## Calculated deprotonation enthalpies (isolated molecules, 298.15 K, machine-learned potential, ±1.9 kJ/mol)

### C#CCCCC(=O)O

ion formed        atom  deprotonation enthalpy (kJ/mol)
C#CCCCC(=O)[O-]   O     1432
C#CCC[CH-]C(=O)O  C     1525
[C-]#CCCCC(=O)O   C     1526

### COCC(=O)CSC

ion formed       atom  deprotonation enthalpy (kJ/mol)
COCC(=O)[CH-]SC  C     1479
CO[CH-]C(=O)CSC  C     1505

### N#CC(Br)CCC=O

ion formed         atom  deprotonation enthalpy (kJ/mol)
N#CC(Br)C[CH-]C=O  C     1443
N#C[C-](Br)CCC=O   C     1488